Enthalpies of isomers (computed, isolated molecules, 298.15 K)

**C15H23NO2S (±1.2 kJ/mol)**

isomer	relative enthalpy (kJ/mol)
C#C[C@]12CCOC[C@@H](NC(C)=O)C[C@@H]1CCSCC2	0.0
C#C[C@]12CCOC[C@H](NC(C)=O)C[C@H]1CCSCC2	15.1
C#C[C@]12CCOC[C@@H](NC(C)=O)C[C@H]1CCSCC2	18.0
C#C[C@]12CCOC[C@H](NC(C)=O)C[C@@H]1CCSCC2	20.7

**C16H24N4O2 (±4 kJ/mol)**

isomer	relative enthalpy (kJ/mol)
O=C(O)[C@H]1CNCC[C@H]2CCCC[C@]21NCc1cnccn1	0.0
CO[C@]1(Cc2ccncn2)[C@H](/C=N/O)CC[C@@H]2CCNC[C@H]21	200.3
N[C@]1(N(C#C[C@@H]2CCCCCO2)Cn2cccn2)CCOC1	330.2

**C6H7BN2O4 (±2 kJ/mol)**

isomer	relative enthalpy (kJ/mol)
O=C(O)N(B(O)O)c1ccncc1	0.0
O=C(O)Cc1ccnc(B(O)O)n1	98.2
COC(=O)c1cnc(B(O)O)cn1	168.7

**C8H14OS (±1.9 kJ/mol)**

isomer	relative enthalpy (kJ/mol)
CC(C)(C)CC(=O)/C=C\S	0.0
CC(C)(C)/C=C/C(=O)CS	13.3
CS/C=C/C(=O)CC(C)C	18.1
C[S@](=O)C=C=CC(C)(C)C	185.5
CC(C)CC=C=C[S@](C)=O	197.6